## Conformers (calculated, isolated molecules, atoms numbered as in the SMILES, hydrogens last, ±0.004 eV)

### CS/C=C(\NC(=O)c1cscn1)c1cnc[nH]1

conformer: shape | ΔE (eV)
1: C1-S2-C3-C4 -160°; C3-C4-N5-C6 -134°; C4-N5-C6-O7 -6°; N5-C6-C8-C9 179°; C3-C4-C13-C14 -34°; hydrogen bond N17-H···O7 1.87 Å | 0.000
2: C1-S2-C3-C4 -74°; C3-C4-N5-C6 143°; C4-N5-C6-O7 7°; N5-C6-C8-C9 -176°; C3-C4-C13-C14 29°; hydrogen bond N5-H···N12 2.19 Å; hydrogen bond N17-H···O7 1.82 Å | 0.028
3: C1-S2-C3-C4 -125°; C3-C4-N5-C6 149°; C4-N5-C6-O7 7°; N5-C6-C8-C9 -179°; C3-C4-C13-C14 28°; hydrogen bond N5-H···N12 2.17 Å; hydrogen bond N17-H···O7 1.81 Å | 0.032

### C(=N\c1nnn[nH]1)/[C@@H]1Cc2csnc2C1

1: C1-N2-C3-N4 -12°; N2-C1-C8-C9 113° | 0.000
2: C1-N2-C3-N4 -12°; N2-C1-C8-C9 120° | 0.013
3: C1-N2-C3-N4 13°; N2-C1-C8-C9 3° | 0.014
4: C1-N2-C3-N4 -6°; N2-C1-C8-C9 -120° | 0.028

### Nc1nc2ccncc2cc1NC(=O)[C@@H]1C[C@@H]2CCNC[C@H]2C1

1: H24-N1-C2-N3 142°; C10-C11-N12-C13 -132°; C11-N12-C13-O14 -4°; N12-C13-C15-C16 -140°; C16 on C17 equatorial; C23 on C22 equatorial; hydrogen bond N1-H···O14 1.91 Å | 0.000
2: H24-N1-C2-N3 142°; C10-C11-N12-C13 -131°; C11-N12-C13-O14 -3°; N12-C13-C15-C16 88°; C16 on C17 equatorial; C23 on C22 equatorial; hydrogen bond N1-H···O14 1.93 Å | 0.071
3: H24-N1-C2-N3 -8°; C10-C11-N12-C13 12°; C11-N12-C13-O14 7°; N12-C13-C15-C16 76°; C16 on C17 equatorial; C23 on C22 equatorial | 0.089
4: H24-N1-C2-N3 8°; C10-C11-N12-C13 -13°; C11-N12-C13-O14 -9°; N12-C13-C15-C16 -85° | 0.272
5: H24-N1-C2-N3 8°; C10-C11-N12-C13 -16°; C11-N12-C13-O14 -3°; N12-C13-C15-C16 -140° | 0.289

### Nc1nc2ccncc2cc1NC(=O)[C@@H]1C[C@H]2CCNC[C@@H]2C1

1: H24-N1-C2-N3 142°; C10-C11-N12-C13 -134°; C11-N12-C13-O14 -2°; N12-C13-C15-C16 -160°; C16 on C17 equatorial; C23 on C22 equatorial; hydrogen bond N1-H···O14 1.91 Å | 0.000
2: H24-N1-C2-N3 -10°; C10-C11-N12-C13 130°; C11-N12-C13-O14 7°; N12-C13-C15-C16 -136°; C16 on C17 equatorial; C23 on C22 equatorial; hydrogen bond N1-H···O14 1.92 Å | 0.000
3: H24-N1-C2-N3 -134°; C10-C11-N12-C13 14°; C11-N12-C13-O14 5°; N12-C13-C15-C16 44°; C16 on C17 equatorial; C23 on C22 equatorial | 0.055
4: H24-N1-C2-N3 133°; C10-C11-N12-C13 -13°; C11-N12-C13-O14 -7°; N12-C13-C15-C16 37°; C16 on C17 equatorial; C23 on C22 equatorial | 0.081

### Nc1nc2ccncc2cc1NC(=O)[C@@H]1C[C@H]2CCNC[C@H]2C1

1: H24-N1-C2-N3 -8°; C10-C11-N12-C13 15°; C11-N12-C13-O14 3°; N12-C13-C15-C16 -104°; C16 on C17 axial; C23 on C22 equatorial | 0.000
2: H24-N1-C2-N3 134°; C10-C11-N12-C13 -11°; C11-N12-C13-O14 -8°; N12-C13-C15-C16 -88°; C16 on C17 equatorial; C23 on C22 axial | 0.008
3: H24-N1-C2-N3 143°; C10-C11-N12-C13 -129°; C11-N12-C13-O14 -10°; N12-C13-C15-C16 43°; C16 on C17 axial; C23 on C22 equatorial; hydrogen bond N1-H···O14 1.93 Å | 0.031
4: H24-N1-C2-N3 10°; C10-C11-N12-C13 -130°; C11-N12-C13-O14 -10°; N12-C13-C15-C16 65°; C16 on C17 equatorial; C23 on C22 axial; hydrogen bond N1-H···O14 1.92 Å | 0.050
5: H24-N1-C2-N3 -133°; C10-C11-N12-C13 8°; C11-N12-C13-O14 8°; N12-C13-C15-C16 71°; C16 on C17 equatorial; C23 on C22 axial | 0.067

### CN(/C=C/P(C)C)CC(=O)O

1: C1-N2-C3-C4 -157°; C3-C4-P5-C6 -130°; C1-N2-C8-C9 78°; N2-C8-C9-O10 -15°; C8-C9-O11-H25 178° | 0.000
2: C1-N2-C3-C4 -9°; C3-C4-P5-C6 -132°; C1-N2-C8-C9 -69°; N2-C8-C9-O10 -1°; C8-C9-O11-H25 180° | 0.001
3: C1-N2-C3-C4 -9°; C3-C4-P5-C6 -131°; C1-N2-C8-C9 -63°; N2-C8-C9-O10 105°; C8-C9-O11-H25 176° | 0.062